# Interaction energies, computed (isolated molecules, molecules kept rigid in the shapes that they have in contact, zero with the same shapes far apart, ±0.1 kcal/mol)

## NC(CO)CO and Fc1ccccc1, C···C

distance (Å): interaction energy (kcal/mol)
- 3.14: -1.8
- 3.34: -3.7
- 3.54: -4.2
- 3.74: -3.9
- 3.94: -3.4
- 4.24: -2.6
- 4.54: -1.9
- 5.04: -1.2
- 5.54: -0.7
- 6.54: -0.3
- 7.54: -0.2
- 9.54: -0.1

## CO[SiH2][S@@](C)=O and ClC(Cl)Cl, S···Cl

- 3.41: -3.6
- 3.61: -7.3
- 3.81: -8.2
- 4.01: -7.7
- 4.21: -6.8
- 4.51: -5.3
- 4.81: -4.0
- 5.31: -2.5
- 5.81: -1.6
- 6.81: -0.8
- 7.81: -0.4
- 9.81: -0.2

## CC[C@@](C)(N)O and COC=O, H···O

- 1.80: -2.4
- 2.00: -5.1
- 2.20: -5.7
- 2.40: -5.4
- 2.60: -4.8
- 2.90: -3.7
- 3.20: -2.8
- 3.70: -1.7
- 4.20: -1.1
- 5.20: -0.5
- 6.20: -0.2
- 8.20: -0.1

## CCCl and C=O, Cl···C

- 2.80: -1.7
- 3.00: -3.5
- 3.20: -3.8
- 3.40: -3.6
- 3.60: -3.2
- 3.90: -2.5
- 4.20: -1.9
- 4.70: -1.2
- 5.20: -0.8
- 6.20: -0.4
- 7.20: -0.2
- 9.20: -0.1

## C=CC(=C)Br and Cl, Br···H

- 2.18: -1.4
- 2.38: -2.8
- 2.58: -3.1
- 2.78: -3.0
- 2.98: -2.6
- 3.28: -2.0
- 3.58: -1.5
- 4.08: -0.9
- 4.58: -0.6
- 5.58: -0.2
- 6.58: -0.1
- 8.58: 0.0

## C=C([SiH3])C1CC1 and CCl, Si···Cl

- 3.69: -1.5
- 3.89: -2.7
- 4.09: -3.0
- 4.29: -2.8
- 4.49: -2.5
- 4.79: -1.9
- 5.09: -1.4
- 5.59: -0.8
- 6.09: -0.5
- 7.09: -0.2
- 8.09: -0.1
- 10.09: 0.0